## Computed proton affinities of COc1ccc(CC(OC)OC)cc1 (isolated molecules, 298.15 K, from a machine-learned potential, ±0.03 eV)

ion formed: atom | proton affinity (eV)
COc1ccc(CC(OC)[OH+]C)cc1: O | 8.931
COC(Cc1ccc([OH+]C)cc1)OC: O | 8.275